Computed heats of reaction (gas phase, 298.15 K, from a machine-learned potential, ±3 kJ/mol)

| reaction | heat of reaction (kJ/mol) | ΔG (kJ/mol) |
| --- | --- | --- |
| C#CC(=O)C(=O)CN + water, O -> C#CC(O)(O)C(=O)CN | -35.1 | 13.7 |
| C#CC(=O)C(=O)CN + hydrogen cyanide, C#N -> C#CC(O)(C#N)C(=O)CN | -47.6 | 0.2 |
| C#CC(=O)C(=O)CN + hydrogen, [H][H] -> C#CC(=O)C(O)CN | -94.7 | -53.7 |
| C#CC(=O)C(=O)CN + chlorine, ClCl -> C#CC(=O)C(=O)C(N)Cl + hydrogen chloride, Cl | -133.2 | -128.1 |
| C#CC(=O)C(=O)CN + hydrogen cyanide, C#N -> C#CC(=O)C(O)(C#N)CN | -66.3 | -15.5 |
| C#CC(=O)C(=O)CN + hydrogen, [H][H] -> C#CC(O)C(=O)CN | -89.4 | -51.7 |
| C#CC(=O)C(=O)CN + methanol, CO -> C#CC(=O)C(O)(CN)OC | -63.5 | -5.6 |
| C#CC(=O)C(=O)CN + methylamine, CN -> C#CC(=NC)C(=O)CN + water, O | -41.2 | -36.5 |
| CN=COC + hydrogen, [H][H] -> CNCOC | -52.9 | -17.6 |
| CN=COC + chlorine, ClCl -> COC=NCCl + hydrogen chloride, Cl | -120.2 | -119.2 |
| CN=COC + chlorine, ClCl -> CN=COCCl + hydrogen chloride, Cl | -115.3 | -114.4 |
| COCC(C)C(F)(F)F + chlorine, ClCl -> COCC(CCl)C(F)(F)F + hydrogen chloride, Cl | -108.5 | -105.1 |
| COCC(C)C(F)(F)F + chlorine, ClCl -> CC(COCCl)C(F)(F)F + hydrogen chloride, Cl | -132.7 | -129.0 |
| COCC(C)C(F)(F)F + methane, C -> CC(F)(F)F + CCCOC | 10.0 | 3.7 |
| COCC(C)C(F)(F)F + methane, C -> ethane, CC + COCCC(F)(F)F | 17.6 | 12.6 |
| CC#CCO + hydrogen, [H][H] -> CC=CCO | -169.5 | -128.3 |
| CC#CCO + chlorine, ClCl -> CC#CC(O)Cl + hydrogen chloride, Cl | -129.6 | -127.1 |
| CC#CCO + methane, C -> CC#CC + methanol, CO | 11.3 | 8.2 |
| CC#CCO -> CC#CC=O + hydrogen, [H][H] | 74.3 | 38.7 |
| CC#CCO + chlorine, ClCl -> OCC#CCCl + hydrogen chloride, Cl | -100.4 | -97.6 |
| C[N+]([O-])=CN + chlorine, ClCl -> NC=[N+]([O-])CCl + hydrogen chloride, Cl | -110.4 | -109.0 |
| NC(=O)CC(=O)CF + hydroxylamine, NO -> NC(=O)CC(CF)=NO + water, O | -51.7 | -42.8 |
| NC(=O)CC(=O)CF + methylamine, CN -> CN=C(CF)CC(N)=O + water, O | -9.4 | -2.9 |
| NC(=O)CC(=O)CF + chlorine, ClCl -> NC(=O)CC(=O)C(F)Cl + hydrogen chloride, Cl | -116.8 | -112.4 |
| NC(=O)CC(=O)CF + methane, C -> CCC(=O)CF + formamide, NC=O | 31.0 | 20.4 |
| NC(=O)CC(=O)CF + methane, C -> CCC(N)=O + O=CCF | 41.9 | 29.0 |
| NC(=O)CC(=O)CF + chlorine, ClCl -> NC(=O)C(Cl)C(=O)CF + hydrogen chloride, Cl | -102.0 | -97.7 |
| NC(=O)CC(=O)CF + methanol, CO -> COC(O)(CF)CC(N)=O | -54.9 | 1.4 |
| NC(=O)CC(=O)CF + hydrogen cyanide, C#N -> N#CC(O)(CF)CC(N)=O | -60.7 | -10.3 |
| CCC(C)(C)C[N+](=O)[O-] + methane, C -> ethane, CC + CC(C)(C)C[N+](=O)[O-] | 7.8 | 3.2 |
| CCC(C)(C)C[N+](=O)[O-] + chlorine, ClCl -> CCC(C)(CCl)C[N+](=O)[O-] + hydrogen chloride, Cl | -118.7 | -115.8 |
| CCC(C)(C)C[N+](=O)[O-] + chlorine, ClCl -> CC(C)(CCCl)C[N+](=O)[O-] + hydrogen chloride, Cl | -113.6 | -110.5 |
| CCC(C)(C)C[N+](=O)[O-] + 3 hydrogen, [H][H] -> CCC(C)(C)CN + 2 water, O | -426.5 | -413.9 |
| CCC(C)(C)C[N+](=O)[O-] + methane, C -> ethane, CC + CCC(C)C[N+](=O)[O-] | 18.4 | 10.2 |
| N#Cc1cccnn1 + methane, C -> hydrogen cyanide, C#N + Cc1cccnn1 | 9.4 | 5.0 |
| N#Cc1cccnn1 + nitric acid, O[N+](=O)[O-] -> N#Cc1cc([N+](=O)[O-])cnn1 + water, O | -96.8 | -91.6 |
| N#Cc1cccnn1 + nitric acid, O[N+](=O)[O-] -> N#Cc1ccc([N+](=O)[O-])nn1 + water, O | -96.0 | -91.1 |
| N#Cc1cccnn1 + chlorine, ClCl -> N#Cc1ccc(Cl)nn1 + hydrogen chloride, Cl | -118.1 | -116.2 |
| N#Cc1cccnn1 + water, O -> NC(=O)c1cccnn1 | -110.7 | -62.9 |
| N#Cc1cccnn1 + chlorine, ClCl -> N#Cc1cc(Cl)cnn1 + hydrogen chloride, Cl | -113.6 | -111.8 |